Bond dissociation enthalpies (computed, gas phase, 298.15 K, machine-learned potential, ±1.9 kJ/mol):

O=C(CO)C(O)Cl:

bond	radicals formed	bond dissociation enthalpy (kJ/mol)
C-C	O=[C]C(O)Cl + [CH2]O	358
C-O	[CH2]C(=O)C(O)Cl + hydroxyl radical ([OH])	367
C-C	O=[C]CO + O[CH]Cl	341
C-O	O=C([CH]Cl)CO + hydroxyl radical ([OH])	368
C-Cl	O=C([CH]O)CO + chlorine atom ([Cl])	277
C-H	O=C([CH]O)C(O)Cl + hydrogen atom ([H])	333
O-H	[O]CC(=O)C(O)Cl + hydrogen atom ([H])	450
C-H	O=C(CO)[C](O)Cl + hydrogen atom ([H])	344
O-H	[O]C(Cl)C(=O)CO + hydrogen atom ([H])	441

CC(CO)CCC(N)=O:

bond	radicals formed	bond dissociation enthalpy (kJ/mol)
C-C	methyl radical ([CH3]) + NC(=O)CC[CH]CO	371
C-C	C[CH]CCC(N)=O + [CH2]O	369
C-O	[CH2]C(C)CCC(N)=O + hydroxyl radical ([OH])	406
C-C	C[CH]CO + [CH2]CC(N)=O	381
C-C	[CH2]C(C)CO + [CH2]C(N)=O	372
C-C	[CH2]CC(C)CO + N[C]=O	378
C-N	CC(CO)CC[C]=O + amino radical ([NH2])	422
C-H	[CH2]C(CO)CCC(N)=O + hydrogen atom ([H])	422
C-H	C[C](CO)CCC(N)=O + hydrogen atom ([H])	404
C-H	CC([CH]O)CCC(N)=O + hydrogen atom ([H])	397
O-H	CC(C[O])CCC(N)=O + hydrogen atom ([H])	450
C-H	CC([CH]CC(N)=O)CO + hydrogen atom ([H])	410
C-H	CC(CO)C[CH]C(N)=O + hydrogen atom ([H])	387
N-H	CC(CO)CCC([NH])=O + hydrogen atom ([H])	473

CSC(CN)C(=O)O:

bond	radicals formed	bond dissociation enthalpy (kJ/mol)
C-S	methyl radical ([CH3]) + NCC([S])C(=O)O	315
C-S	C[S] + NC[CH]C(=O)O	284
C-C	CS[CH]C(=O)O + [CH2]N	293
C-N	[CH2]C(SC)C(=O)O + amino radical ([NH2])	364
C-C	CS[CH]CN + O=[C]O	362
C-O	CSC([C]=O)CN + hydroxyl radical ([OH])	461
C-H	[CH2]SC(CN)C(=O)O + hydrogen atom ([H])	398
C-H	CS[C](CN)C(=O)O + hydrogen atom ([H])	363
C-H	CSC([CH]N)C(=O)O + hydrogen atom ([H])	389
N-H	CSC(C[NH])C(=O)O + hydrogen atom ([H])	427
O-H	CSC(CN)C([O])=O + hydrogen atom ([H])	449